**Heats of reaction (calculated, gas phase, 298.15 K, ±3 kJ/mol)**

reaction: type; reaction enthalpy (kJ/mol)
CC(C)(C)C=C=CCC(N)=O + hydrogen, [H][H] ⇌ CC(C)(C)C=CCCC(N)=O: hydrogenation of the C=C bond; -160.7
CC(C)(C)C=C=CCC(N)=O + hydrogen chloride, Cl ⇌ CC(C)(C)C=C(Cl)CCC(N)=O: addition of hydrogen chloride to the C=C bond; -101.9
CC(C)(C)C=C=CCC(N)=O + hydrogen chloride, Cl ⇌ CC(C)(C)CC(Cl)=CCC(N)=O: addition of hydrogen chloride to the C=C bond; -108.2
CC(C)(C)C=C=CCC(N)=O + hydrogen, [H][H] ⇌ CC(C)(C)CC=CCC(N)=O: hydrogenation of the C=C bond; -163.5
CC(C)(C)C=C=CCC(N)=O + 1,3-butadiene, C=CC=C ⇌ CC(C)(C)C1CC=CCC1=CCC(N)=O: Diels-Alder reaction with 1,3-butadiene; -194.8
CC(C)(C)C=C=CCC(N)=O + water, O ⇌ CC(C)(C)C=C(O)CCC(N)=O: addition of water to the C=C bond; -105.3
CC(C)(C)C=C=CCC(N)=O + hydrogen bromide, Br ⇌ CC(C)(C)C(Br)C=CCC(N)=O: addition of hydrogen bromide to the C=C bond; -116.9
CC(C)(C)C=C=CCC(N)=O + methane, C ⇌ C=C=CCC(N)=O + neopentane, CC(C)(C)C: exchange of groups with methane; 23.8
C#Cc1cccc(OCC)c1 + methane, C ⇌ acetylene, C#C + CCOc1cccc(C)c1: exchange of groups with methane; 34.0
C#Cc1cccc(OCC)c1 + nitric acid, O[N+](=O)[O-] ⇌ C#Cc1cc(OCC)cc([N+](=O)[O-])c1 + water, O: nitration of the aromatic ring with nitric acid; -125.2
C#Cc1cccc(OCC)c1 + hydrogen, [H][H] ⇌ C=Cc1cccc(OCC)c1: hydrogenation of the C#C bond to C=C; -171.0
C#Cc1cccc(OCC)c1 + chlorine, ClCl ⇌ C#Cc1cccc(OCCCl)c1 + hydrogen chloride, Cl: chlorination of a saturated carbon; -112.1
C#Cc1cccc(OCC)c1 + chlorine, ClCl ⇌ C#Cc1cccc(OCC)c1Cl + hydrogen chloride, Cl: chlorination of the aromatic ring; -110.6
C#Cc1cccc(OCC)c1 + nitric acid, O[N+](=O)[O-] ⇌ C#Cc1cccc(OCC)c1[N+](=O)[O-] + water, O: nitration of the aromatic ring with nitric acid; -95.2
C#Cc1cccc(OCC)c1 + methane, C ⇌ C#Cc1cccc(OC)c1 + ethane, CC: exchange of groups with methane; 24.8
C#Cc1cccc(OCC)c1 + chlorine, ClCl ⇌ C#Cc1cccc(OC(C)Cl)c1 + hydrogen chloride, Cl: chlorination of a saturated carbon; -134.7
CC(=O)C(O)C(=O)OCCl + hydroxylamine, NO ⇌ CC(=NO)C(O)C(=O)OCCl + water, O: oxime formation; -40.4
CC(=O)C(O)C(=O)OCCl + methanol, CO ⇌ COC(C)(O)C(O)C(=O)OCCl: addition of methanol to the carbonyl group; -45.2
CC(=O)C(O)C(=O)OCCl + hydrogen cyanide, C#N ⇌ CC(O)(C#N)C(O)C(=O)OCCl: addition of hydrogen cyanide to the carbonyl group; -44.3
CC(=O)C(O)C(=O)OCCl ⇌ CC(=O)C(=O)C(=O)OCCl + hydrogen, [H][H]: loss of hydrogen from the alcohol; 117.6
CC(=O)C(O)C(=O)OCCl + water, O ⇌ CC(=O)C(O)C(=O)OCO + hydrogen chloride, Cl: exchange of chlorine for hydroxyl; -9.4
CC(=O)C(O)C(=O)OCCl + water, O ⇌ CC(O)(O)C(O)C(=O)OCCl: hydration of the carbonyl group; -33.7
CC(=O)C(O)C(=O)OCCl + methylamine, CN ⇌ CN=C(C)C(O)C(=O)OCCl + water, O: imine formation with methylamine; -12.2
CC(=O)C(O)C(=O)OCCl + chlorine, ClCl ⇌ O=C(CCl)C(O)C(=O)OCCl + hydrogen chloride, Cl: chlorination of a saturated carbon; -98.0
CC(=O)NCOC(=O)C(N)NC(C)=O + chlorine, ClCl ⇌ CC(=O)NCOC(=O)C(N)(Cl)NC(C)=O + hydrogen chloride, Cl: chlorination of a saturated carbon; -133.7
CC(=O)NCOC(=O)C(N)NC(C)=O + water, O ⇌ CC(=O)NC(N)C(=O)OCN + acetic acid, CC(=O)O: hydrolysis of the C(=O)-N bond; 14.7
CC(=O)NCOC(=O)C(N)NC(C)=O + water, O ⇌ CC(=O)NCOC(=O)C(N)N + acetic acid, CC(=O)O: hydrolysis of the C(=O)-N bond; 20.4
CC(=O)NCOC(=O)C(N)NC(C)=O + methane, C ⇌ ethane, CC + CC(=O)NC(N)C(=O)OCNC=O: exchange of groups with methane; 44.8
CC(=O)NCOC(=O)C(N)NC(C)=O + methane, C ⇌ ethane, CC + CC(=O)NCOC(=O)C(N)NC=O: exchange of groups with methane; 54.0
CC(=O)NCOC(=O)C(N)NC(C)=O + chlorine, ClCl ⇌ CC(=O)NC(Cl)OC(=O)C(N)NC(C)=O + hydrogen chloride, Cl: chlorination of a saturated carbon; -110.0
CC(=O)NCOC(=O)C(N)NC(C)=O + water, O ⇌ CC(=O)NC(N)C(=O)O + CC(=O)NCO: hydrolysis of the C(=O)-O bond; -0.1
S=CCc1ccncc1 + methane, C ⇌ C=S + CCc1ccncc1: exchange of groups with methane; 29.7
S=CCc1ccncc1 + chlorine, ClCl ⇌ S=CC(Cl)c1ccncc1 + hydrogen chloride, Cl: chlorination of a saturated carbon; -113.0
S=CCc1ccncc1 + nitric acid, O[N+](=O)[O-] ⇌ O=[N+]([O-])c1cc(CC=S)ccn1 + water, O: nitration of the aromatic ring with nitric acid; -118.5
S=CCc1ccncc1 + nitric acid, O[N+](=O)[O-] ⇌ O=[N+]([O-])c1cnccc1CC=S + water, O: nitration of the aromatic ring with nitric acid; -110.9
S=CCc1ccncc1 + chlorine, ClCl ⇌ S=CCc1ccnc(Cl)c1 + hydrogen chloride, Cl: chlorination of the aromatic ring; -128.3
S=CCc1ccncc1 + chlorine, ClCl ⇌ S=CCc1ccncc1Cl + hydrogen chloride, Cl: chlorination of the aromatic ring; -121.6
S=CCc1ccncc1 + methane, C ⇌ CC=S + Cc1ccncc1: exchange of groups with methane; 4.8
N#Cc1ccc(C(=O)CC(=O)O)cc1 + methylamine, CN ⇌ CNC(=O)CC(=O)c1ccc(C#N)cc1 + water, O: condensation of the acid with methylamine; -41.0
N#Cc1ccc(C(=O)CC(=O)O)cc1 + hydrogen, [H][H] ⇌ N#Cc1ccc(C(O)CC(=O)O)cc1: hydrogenation of the C=O bond; -76.4
N#Cc1ccc(C(=O)CC(=O)O)cc1 + water, O ⇌ N#Cc1ccc(C(O)(O)CC(=O)O)cc1: hydration of the carbonyl group; -37.2
N#Cc1ccc(C(=O)CC(=O)O)cc1 + methane, C ⇌ propionic acid, CCC(=O)O + N#Cc1ccc(C=O)cc1: exchange of groups with methane; 21.7
N#Cc1ccc(C(=O)CC(=O)O)cc1 + methanol, CO ⇌ COC(=O)CC(=O)c1ccc(C#N)cc1 + water, O: esterification with methanol; -23.7
N#Cc1ccc(C(=O)CC(=O)O)cc1 + hydrogen cyanide, C#N ⇌ N#Cc1ccc(C(O)(C#N)CC(=O)O)cc1: addition of hydrogen cyanide to the carbonyl group; -47.7
N#Cc1ccc(C(=O)CC(=O)O)cc1 + methylamine, CN ⇌ CN=C(CC(=O)O)c1ccc(C#N)cc1 + water, O: imine formation with methylamine; -9.1
N#Cc1ccc(C(=O)CC(=O)O)cc1 + nitric acid, O[N+](=O)[O-] ⇌ N#Cc1ccc(C(=O)CC(=O)O)c([N+](=O)[O-])c1 + water, O: nitration of the aromatic ring with nitric acid; -98.0